Calculated proton affinities (isolated molecules, 298.15 K, machine-learned potential, ±2 kJ/mol)

O=C(O)C1CC1C=Cc1ccc(C(F)(F)F)cc1:

| ion formed | atom | proton affinity (kJ/mol) |
| --- | --- | --- |
| OC(=[OH+])C1CC1C=Cc1ccc(C(F)(F)F)cc1 | O | 838.8 |

C#CCNC(=O)NC(=C)C:

| ion formed | atom | proton affinity (kJ/mol) |
| --- | --- | --- |
| C#CCNC(=[OH+])NC(=C)C | O | 917.0 |

CC(NC(=O)c1ccccc1)C(=O)O:

| ion formed | atom | proton affinity (kJ/mol) |
| --- | --- | --- |
| CC(NC(=[OH+])c1ccccc1)C(=O)O | O | 902.1 |